Electron affinities of radicals, computed (gas phase, 298.15 K, from a machine-learned potential, ±2 kJ/mol)

radical: anion; electron affinity (kJ/mol)
- CC(C)C1C[C](C=O)CO1: CC(C)C1C[C-](C=O)CO1; 176.6
- [CH2]S(=O)C=CC(=C)c1ccccc1: C=C(C=CS([CH2-])=O)c1ccccc1; 187.7
- [NH]c1ccnc([N+](=O)[O-])n1: [NH-]c1ccnc([N+](=O)[O-])n1; 328.4
- C=C([O])CC(F)(F)F: C=C([O-])CC(F)(F)F; 217.5
- CC(C)(C)C1CC(Br)CCC1[S]: CC(C)(C)C1CC(Br)CCC1[S-]; 239.9
- C=C[C](SC=CP(C)C)C(N)=O: C=C[C-](SC=CP(C)C)C(N)=O; 210.4
- C=CC(SC=CP(C)C)C([NH])=O: C=CC(SC=CP(C)C)C([NH-])=O; 322.8